Computed conformers (gas phase, atoms numbered as in the SMILES, hydrogens last, from a machine-learned potential, ±0.4 kJ/mol):

CC(=O)Nc1cccc(/C=C/CC(F)(F)F)c1

{"conformer": "1", "shape": "C1-C2-N4-C5 178°; C2-N4-C5-C6 -176°; C8-C9-C10-C11 -174°; C10-C11-C12-C13 -116°; C11-C12-C13-F14 -58°", "energy_above_the_lowest_kj_per_mol": 0.00}
{"conformer": "2", "shape": "C1-C2-N4-C5 -177°; C2-N4-C5-C6 177°; C8-C9-C10-C11 171°; C10-C11-C12-C13 117°; C11-C12-C13-F14 59°", "energy_above_the_lowest_kj_per_mol": 0.11}
{"conformer": "3", "shape": "C1-C2-N4-C5 -178°; C2-N4-C5-C6 -179°; C8-C9-C10-C11 -8°; C10-C11-C12-C13 -118°; C11-C12-C13-F14 -177°", "energy_above_the_lowest_kj_per_mol": 0.77}
{"conformer": "4", "shape": "C1-C2-N4-C5 177°; C2-N4-C5-C6 5°; C8-C9-C10-C11 -162°; C10-C11-C12-C13 119°; C11-C12-C13-F14 -63°", "energy_above_the_lowest_kj_per_mol": 1.66}

CC(=O)Nc1cccc(/C=C/CC=O)c1

{"conformer": "1", "shape": "C1-C2-N4-C5 -177°; C2-N4-C5-C6 177°; C8-C9-C10-C11 14°; C10-C11-C12-C13 107°; C11-C12-C13-O14 116°", "energy_above_the_lowest_kj_per_mol": 0.00}
{"conformer": "2", "shape": "C1-C2-N4-C5 -179°; C2-N4-C5-C6 -179°; C8-C9-C10-C11 -15°; C10-C11-C12-C13 -129°; C11-C12-C13-O14 -5°", "energy_above_the_lowest_kj_per_mol": 0.04}
{"conformer": "3", "shape": "C1-C2-N4-C5 178°; C2-N4-C5-C6 -177°; C8-C9-C10-C11 -7°; C10-C11-C12-C13 109°; C11-C12-C13-O14 116°", "energy_above_the_lowest_kj_per_mol": 0.10}
{"conformer": "4", "shape": "C1-C2-N4-C5 -178°; C2-N4-C5-C6 -5°; C8-C9-C10-C11 2°; C10-C11-C12-C13 131°; C11-C12-C13-O14 4°", "energy_above_the_lowest_kj_per_mol": 1.61}